Electron affinities of radicals, computed (gas phase, 298.15 K, ±0.5 kcal/mol)

{"radical": "Cc1cccc([N]CC(N)=O)c1", "anion": "Cc1cccc([N-]CC(N)=O)c1", "electron_affinity_kcal_per_mol": 45.7}
{"radical": "Cc1cccc(N[CH]C(N)=O)c1", "anion": "Cc1cccc(N[CH-]C(N)=O)c1", "electron_affinity_kcal_per_mol": 28.8}
{"radical": "Cc1cccc(NCC([NH])=O)c1", "anion": "Cc1cccc(NCC([NH-])=O)c1", "electron_affinity_kcal_per_mol": 77.9}
{"radical": "[NH]Cc1ncccc1C(F)(F)F", "anion": "[NH-]Cc1ncccc1C(F)(F)F", "electron_affinity_kcal_per_mol": 28.9}
{"radical": "[CH2]C(=O)OCCCF", "anion": "[CH2-]C(=O)OCCCF", "electron_affinity_kcal_per_mol": 44.0}
{"radical": "[NH]CCOc1cccc(F)c1", "anion": "[NH-]CCOc1cccc(F)c1", "electron_affinity_kcal_per_mol": 26.6}
{"radical": "[C]#Cc1cnccc1N=C(c1nnon1)S(C)(=O)=O", "anion": "[C-]#Cc1cnccc1N=C(c1nnon1)S(C)(=O)=O", "electron_affinity_kcal_per_mol": 94.0}
{"radical": "C#Cc1cnccc1N=C(c1nnon1)S([CH2])(=O)=O", "anion": "C#Cc1cnccc1N=C(c1nnon1)S([CH2-])(=O)=O", "electron_affinity_kcal_per_mol": 75.6}